# Isomers of C7H9BN6O4S (computed, isolated molecules, 298.15 K, machine-learned potential, ±0.3 kcal/mol)

| isomer | relative enthalpy (kcal/mol) |
| --- | --- |
| C[C@](CO)(B(O)O)c1snnc1/N=N/c1ncno1 | 0.0 |
| C[C@](CO)(B(O)O)c1snnc1/N=N\c1ncno1 | 5.9 |